Tautomers, computed (gas phase, 298.15 K, ±0.4 kcal/mol)

tautomer A: tautomer B | ΔH (A to B) (kcal/mol) | ΔG (A to B) (kcal/mol)
O=CCn1cnnn1: OC=Cn1cnnn1 | 0.6 | 1.4
O=[N+]([O-])C=CC[N+](=O)[O-]: O=[N+]([O-])CC=C=[N+]([O-])O | 37.3 | 36.2
O=[N+]([O-])C=CC[N+](=O)[O-]: O=[N+]([O-])C=CC=[N+]([O-])O | 4.0 | 4.1
O=[N+]([O-])C=CC[N+](=O)[O-]: [O-][N+](O)=C=CC=[N+]([O-])O | 44.0 | 43.0
CC(=O)Nc1nnsn1: CC(O)=Nc1nnsn1 | 6.2 | 6.6
CC(=O)Nc1nnsn1: CC(=O)N=c1nns[nH]1 | 19.3 | 19.3
CC(=O)Nc1nnsn1: C=C(O)N=c1nns[nH]1 | 47.8 | 47.4
CC(=O)Nc1nnsn1: C=C(O)Nc1nnsn1 | 20.3 | 20.3
CC(=O)CC(=O)NCF: CC(O)=CC(=O)NCF | -0.1 | 0.8
CC(=O)CC(=O)NCF: C=C(O)CC(O)=NCF | 24.2 | 25.0
CC(=O)CC(=O)NCF: CC(O)=CC(O)=NCF | 12.7 | 13.7
CC(=O)CC(=O)NCF: C=C(O)C=C(O)NCF | 27.2 | 27.9
CC(=O)COCCN: C=C(O)COCCN | 9.6 | 11.4
CC(=O)COCCN: CC(O)=COCCN | 7.2 | 7.6
COC(=O)C=CC=CN: COC(O)=CC=CC=N | 25.0 | 24.9
COC(=O)C=CC=CN: COC(=O)CC=CC=N | 4.9 | 4.6
COC(=O)C=CC=CN: COC(=O)C=CCC=N | 6.2 | 5.8